# Reaction enthalpies from bond strengths (calculated, gas phase, 298.15 K, bond dissociation enthalpies in kcal/mol, ±0.6 kcal/mol)

CC(=O)C1CCC=C1[Si](C)(C)C + hydrogen sulfide (S) → CC(=O)S + C[Si](C)(C)C1=CCCC1; broken C-C in CC(=O)C1CCC=C1[Si](C)(C)C 69.3, S-H in hydrogen sulfide (S) 90.9; formed C-S in CC(=O)S 74.1, C-H in C[Si](C)(C)C1=CCCC1 85.2; ΔH 160.2 - 159.3 = 0.9 kcal/mol